Conformers, computed (isolated molecules, atoms numbered as in the SMILES, hydrogens last, ±0.1 kcal/mol)

NN[C@H]1CCC[C@@H](F)C1:

conformer: shape | energy above the lowest (kcal/mol)
1: H10-N1-N2-C3 30°; N1-N2-C3-C4 73°; N2 on C3 equatorial; F8 on C7 equatorial | 0.00
2: H10-N1-N2-C3 -152°; N1-N2-C3-C4 176°; N2 on C3 equatorial; F8 on C7 equatorial | 0.71
3: H10-N1-N2-C3 32°; N1-N2-C3-C4 175°; N2 on C3 equatorial; F8 on C7 equatorial | 0.95
4: H10-N1-N2-C3 151°; N1-N2-C3-C4 56°; N2 on C3 axial; F8 on C7 axial | 1.00
5: H10-N1-N2-C3 -36°; N1-N2-C3-C4 57°; N2 on C3 axial; F8 on C7 axial | 1.52

NN[C@H]1CCC[C@H](/N=N/c2c[nH]cn2)C1:

1: H16-N1-N2-C3 89°; N1-N2-C3-C4 169°; C6-C7-N8-N9 132°; N8-N9-C10-C11 1°; N2 on C3 axial; N8 on C7 equatorial | 0.00
2: H16-N1-N2-C3 -88°; N1-N2-C3-C4 170°; C6-C7-N8-N9 127°; N8-N9-C10-C11 3°; N2 on C3 axial; N8 on C7 equatorial | 1.00
3: H16-N1-N2-C3 -86°; N1-N2-C3-C4 169°; C6-C7-N8-N9 121°; N8-N9-C10-C11 180°; N2 on C3 axial; N8 on C7 equatorial | 1.51
4: H16-N1-N2-C3 85°; N1-N2-C3-C4 61°; C6-C7-N8-N9 119°; N8-N9-C10-C11 -178°; N2 on C3 axial; N8 on C7 equatorial | 2.04
5: H16-N1-N2-C3 -89°; N1-N2-C3-C4 -70°; C6-C7-N8-N9 129°; N8-N9-C10-C11 3°; N2 on C3 axial; N8 on C7 equatorial | 4.19

NN[C@H]1CCC[C@@H](/N=N/c2c[nH]cn2)C1:

1: H16-N1-N2-C3 30°; N1-N2-C3-C4 72°; C6-C7-N8-N9 -119°; N8-N9-C10-C11 -1°; N2 on C3 equatorial; N8 on C7 equatorial | 0.00
2: H16-N1-N2-C3 -30°; N1-N2-C3-C4 166°; C6-C7-N8-N9 -122°; N8-N9-C10-C11 -179°; N2 on C3 equatorial; N8 on C7 equatorial | 0.56
3: H16-N1-N2-C3 88°; N1-N2-C3-C4 72°; C6-C7-N8-N9 -121°; N8-N9-C10-C11 0°; N2 on C3 equatorial; N8 on C7 equatorial | 0.66
4: H16-N1-N2-C3 -87°; N1-N2-C3-C4 168°; C6-C7-N8-N9 -120°; N8-N9-C10-C11 3°; N2 on C3 equatorial; N8 on C7 equatorial | 0.86
5: H16-N1-N2-C3 -85°; N1-N2-C3-C4 175°; C6-C7-N8-N9 -125°; N8-N9-C10-C11 1°; N2 on C3 equatorial; N8 on C7 equatorial | 0.92

NN[C@H]1CCC[C@@H](S(=O)(=O)Nc2ccncn2)S1:

1: H19-N1-N2-C3 -158°; N1-N2-C3-C4 171°; C6-C7-S8-O9 -53°; C7-S8-N11-C12 -81°; S8-N11-C12-C13 -44°; N2 on C3 axial; S8 on C7 axial; hydrogen bond N2-H···O10 2.14 Å | 0.00
2: H19-N1-N2-C3 83°; N1-N2-C3-C4 175°; C6-C7-S8-O9 55°; C7-S8-N11-C12 -78°; S8-N11-C12-C13 -150°; N2 on C3 axial; S8 on C7 axial; hydrogen bond N2-H···O9 2.10 Å | 1.37
3: H19-N1-N2-C3 -154°; N1-N2-C3-C4 171°; C6-C7-S8-O9 -66°; C7-S8-N11-C12 -79°; S8-N11-C12-C13 -23°; N2 on C3 equatorial; S8 on C7 equatorial | 3.65
4: H19-N1-N2-C3 152°; N1-N2-C3-C4 -60°; C6-C7-S8-O9 -68°; C7-S8-N11-C12 -81°; S8-N11-C12-C13 -20°; N2 on C3 equatorial; S8 on C7 equatorial | 4.34
5: H19-N1-N2-C3 86°; N1-N2-C3-C4 171°; C6-C7-S8-O9 45°; C7-S8-N11-C12 -62°; S8-N11-C12-C13 -26°; N2 on C3 equatorial; S8 on C7 equatorial | 4.55

NNC1CCCC1:

1: H8-N1-N2-C3 -88°; N1-N2-C3-C4 -173° | 0.00
2: H8-N1-N2-C3 -85°; N1-N2-C3-C4 -72° | 0.82
3: H8-N1-N2-C3 -30°; N1-N2-C3-C4 177° | 1.51
4: H8-N1-N2-C3 -86°; N1-N2-C3-C4 174° | 1.77
5: H8-N1-N2-C3 -89°; N1-N2-C3-C4 174° | 2.06

NN[C@H]1CCC[C@]1(NO)OC(F)(F)F:

1: H15-N1-N2-C3 86°; N1-N2-C3-C4 61°; C6-C7-N8-O9 164°; C7-N8-O9-H26 109°; C6-C7-O10-C11 81°; hydrogen bond N2-H···O9 2.16 Å | 0.00
2: H15-N1-N2-C3 -87°; N1-N2-C3-C4 -63°; C6-C7-N8-O9 -175°; C7-N8-O9-H26 -141°; C6-C7-O10-C11 51° | 0.97
3: H15-N1-N2-C3 149°; N1-N2-C3-C4 -60°; C6-C7-N8-O9 -36°; C7-N8-O9-H26 -114°; C6-C7-O10-C11 71° | 1.66
4: H15-N1-N2-C3 -94°; N1-N2-C3-C4 -67°; C6-C7-N8-O9 52°; C7-N8-O9-H26 92°; C6-C7-O10-C11 -159° | 2.62
5: H15-N1-N2-C3 151°; N1-N2-C3-C4 152°; C6-C7-N8-O9 -70°; C7-N8-O9-H26 126°; C6-C7-O10-C11 -29° | 3.22